## Effects of one substituent, computed (isolated molecules, 298.15 K, ±2 kJ/mol)

### Bond dissociation enthalpy

substituent	molecule	product	bond dissociation enthalpy (kJ/mol)
4-cyanophenyl	CN(C)COCc1ccc(C#N)cc1	CN(C)C[O] + [CH2]c1ccc(C#N)cc1	301
acetyl	CC(=O)COCN(C)C	[CH2]C(C)=O + CN(C)C[O]	327
dimethylamino	CN(C)COCN(C)C	[CH2]N(C)C + CN(C)C[O]	337
carboxy	CN(C)COCC(=O)O	CN(C)C[O] + [CH2]C(=O)O	337
carbamoyl	CN(C)COCC(N)=O	CN(C)C[O] + [CH2]C(N)=O	345
ethyl	CCCOCN(C)C	[CH2]CC + CN(C)C[O]	358
chloro	CN(C)COCCl	CN(C)C[O] + [CH2]Cl	360
benzyl	CN(C)COCCc1ccccc1	CN(C)C[O] + [CH2]Cc1ccccc1	362
tert-butyl	CN(C)COCC(C)(C)C	CN(C)C[O] + [CH2]C(C)(C)C	362
nitro	CN(C)COC[N+](=O)[O-]	CN(C)C[O] + [CH2][N+](=O)[O-]	363
hydroxymethyl	CN(C)COCCO	CN(C)C[O] + [CH2]CO	363
methylsulfonyl	CN(C)COCS(C)(=O)=O	CN(C)C[O] + [CH2]S(C)(=O)=O	365

substituent	molecule	product	bond dissociation enthalpy (kJ/mol)
2-thienyl	CS(=O)(=O)C1=CCCC1c1cccs1	CS(=O)(=O)C1=CCC[C]1c1cccs1 + [H]	328
acetamido	CC(=O)NC1CCC=C1S(C)(=O)=O	CC(=O)N[C]1CCC=C1S(C)(=O)=O + [H]	337
mercapto	CS(=O)(=O)C1=CCCC1S	CS(=O)(=O)C1=CCC[C]1S + [H]	340
4-pyridyl	CS(=O)(=O)C1=CCCC1c1ccncc1	CS(=O)(=O)C1=CCC[C]1c1ccncc1 + [H]	341
silyl	CS(=O)(=O)C1=CCCC1[SiH3]	CS(=O)(=O)C1=CCC[C]1[SiH3] + [H]	344
propargyl	C#CCC1CCC=C1S(C)(=O)=O	C#CC[C]1CCC=C1S(C)(=O)=O + [H]	357
H	CS(=O)(=O)C1=CCCC1	CS(=O)(=O)C1=CCC[CH]1 + [H]	362
bromo	CS(=O)(=O)C1=CCCC1Br	CS(=O)(=O)C1=CCC[C]1Br + [H]	374

### Proton affinity

substituent	molecule	product	proton affinity (kJ/mol)
methylsulfonyl	CS(=O)(=O)c1cc(C(N)=O)no1	CS(=O)(=O)c1cc(C(N)=O)[nH+]o1	810
fluoro	NC(=O)c1cc(F)on1	NC(=O)c1cc(F)o[nH+]1	814
carbamoyl	NC(=O)c1cc(C(N)=O)on1	NC(=O)c1cc(C(N)=O)o[nH+]1	827
acetyl	CC(=O)c1cc(C(N)=O)no1	CC(=O)c1cc(C(N)=O)[nH+]o1	827
methoxycarbonyl	COC(=O)c1cc(C(N)=O)no1	COC(=O)c1cc(C(N)=O)[nH+]o1	833
H	NC(=O)c1ccon1	NC(=O)c1cco[nH+]1	834
methyl	Cc1cc(C(N)=O)no1	Cc1cc(C(N)=O)[nH+]o1	858
methylthio	CSc1cc(C(N)=O)no1	CSc1cc(C(N)=O)[nH+]o1	866
dimethylphosphino	CP(C)c1cc(C(N)=O)no1	CP(C)c1cc(C(N)=O)[nH+]o1	866
methoxy	COc1cc(C(N)=O)no1	COc1cc(C(N)=O)[nH+]o1	868
tert-butyl	CC(C)(C)c1cc(C(N)=O)no1	CC(C)(C)c1cc(C(N)=O)[nH+]o1	870
amino	NC(=O)c1cc(N)on1	NC(=O)c1cc(N)o[nH+]1	883